Calculated positions (Å) and forces (kcal/mol/Å, ±0.2), distorted molecules. Atoms in the order of the SMILES, hydrogens last

# C[S@@](=O)[C@H]1C=CCCC1

Energy above the relaxed shape: 5.3 kcal/mol

atom x y z Fx Fy Fz
C1 -0.849 2.287 -1.794 92.4 -92.6 2.4
S2 -1.439 1.116 -0.528 -5.7 10.0 -1.8
O3 -2.717 0.585 -1.064 -1.7 -2.6 0.6
C4 -0.202 -0.222 -0.748 2.1 3.2 -4.7
C5 1.177 0.253 -0.415 0.0 -0.3 0.6
C6 1.798 -0.072 0.724 -0.8 0.0 -0.6
C7 1.188 -0.931 1.791 0.1 -0.2 0.1
C8 -0.311 -1.125 1.592 0.2 -0.1 0.5
C9 -0.636 -1.394 0.127 -1.3 1.0 0.6
H10 -1.508 3.034 -1.870 -55.6 63.2 -6.4
H11 -0.727 1.683 -2.731 -8.4 16.4 15.1
H12 0.178 2.610 -1.482 -22.3 1.4 -5.3
H13 -0.291 -0.479 -1.807 0.4 -0.4 0.0
H14 1.691 0.866 -1.143 0.2 0.3 -0.4
H15 2.810 0.277 0.884 0.3 0.3 0.0
H16 1.388 -0.491 2.769 0.0 -0.1 -0.1
H17 1.699 -1.900 1.788 -0.1 0.1 0.0
H18 -0.670 -1.944 2.214 0.0 0.0 -0.2
H19 -0.837 -0.225 1.917 0.0 0.0 -0.2
H20 -0.101 -2.283 -0.213 0.2 0.3 -0.4
H21 -1.701 -1.577 -0.017 0.1 0.1 0.0

# CC(C)(C)c1cccc(-c2ccco2)c1

Energy above the relaxed shape: 68.7 kcal/mol

atom x y z Fx Fy Fz
C1 0.083 -1.533 -3.228 -65.7 -196.9 154.5
C2 0.471 -1.348 -1.636 48.4 -17.0 -116.1
C3 2.066 -0.949 -1.801 -60.5 -72.8 136.8
C4 0.277 -2.647 -0.893 -10.0 -19.6 -59.5
C5 -0.290 -0.272 -1.018 -3.3 -4.8 -44.9
C6 -1.304 0.443 -1.621 -20.8 12.8 -42.5
C7 -1.970 1.493 -1.032 2.7 9.6 30.4
C8 -1.663 1.812 0.289 21.5 -12.6 55.7
C9 -0.646 1.058 1.022 -14.4 -9.8 -131.7
C10 -0.276 1.407 2.329 7.0 -33.1 -36.9
C11 -0.735 2.287 3.166 -87.4 122.0 59.0
C12 0.009 2.157 4.357 4.9 39.3 77.8
C13 0.923 1.202 4.147 -31.3 1.6 -27.8
O14 0.703 0.720 2.888 51.2 -39.3 11.6
C15 0.112 0.043 0.189 -40.7 84.2 163.5
H16 0.633 -2.399 -3.624 4.2 10.6 4.0
H17 -0.998 -1.928 -3.223 29.9 25.1 -10.0
H18 0.250 -0.757 -3.715 25.6 158.6 -101.2
H19 2.162 -0.104 -2.318 9.9 78.7 -45.2
H20 2.576 -1.765 -2.222 14.4 -22.7 -16.6
H21 2.432 -0.849 -0.696 -4.9 3.8 -47.7
H22 -0.771 -2.988 -0.896 6.6 10.4 6.5
H23 0.663 -2.510 0.050 12.8 -2.9 54.9
H24 0.828 -3.453 -1.396 1.7 4.8 4.2
H25 -1.578 0.269 -2.654 4.0 -8.7 1.7
H26 -2.722 2.095 -1.530 2.8 -7.7 -4.5
H27 -2.221 2.594 0.861 12.1 -15.4 -18.1
H28 -1.568 3.114 3.068 42.3 -49.2 -3.8
H29 -0.063 2.706 5.377 -2.9 -20.0 -51.7
H30 1.588 0.708 4.773 25.6 -16.2 13.0
H31 0.808 -0.437 0.852 14.4 -12.4 -15.5